Calculated isomers (isolated molecules, 298.15 K, from a machine-learned potential, ±0.9 kJ/mol)

C7H7NO4

isomer	relative enthalpy (kJ/mol)
C#CCCOC(=O)/C=C\[N+](=O)[O-]	16
C#CCCOC(=O)/C=C/[N+](=O)[O-]	0

C7H12ClO2P

isomer	relative enthalpy (kJ/mol)
CP(C)/C(O)=C\C(=O)CCCl	39
CP(C)/C(O)=C/C(=O)CCCl	0

C9H11NO

isomer	relative enthalpy (kJ/mol)
COc1ccc(/C=C/N)cc1	2
COc1ccc(/C=C\N)cc1	0

C5H7NO5

isomer	relative enthalpy (kJ/mol)
O=C(C[N+](=O)[O-])[C@H](O)[C@@H]1CO1	3
O=C(C[N+](=O)[O-])[C@H](O)[C@H]1CO1	0